Bond strengths (calculated, gas phase, 298.15 K, some bonds left out, ±0.5 kcal/mol)

**O=CC1CC(S)CO1**

bond	radicals formed	bond dissociation enthalpy (kcal/mol)
C-S	O=CC1C[CH]CO1 + [SH]	73.2
C-C	[CH]=O + SC1C[CH]OC1	77.7
C-H	O=C[C]1CC(S)CO1 + [H]	79.6
S-H	O=CC1CC([S])CO1 + [H]	87.7
C-H	O=[C]C1CC(S)CO1 + [H]	90.3
C-H	O=CC1CC(S)[CH]O1 + [H]	93.2
C-H	O=CC1C[C](S)CO1 + [H]	93.8
C-H	O=CC1[CH]C(S)CO1 + [H]	97.7

**On1cccc1**

bond	radicals formed	bond dissociation enthalpy (kcal/mol)
N-O	[OH] + C1=C[N]C=C1	52.1
O-H	[O]n1cccc1 + [H]	76.3
C-H	On1c[c]cc1 + [H]	119.2
C-H	On1[c]ccc1 + [H]	121.3

**CCC(CC#N)C(C)=O**

bond	radicals formed	bond dissociation enthalpy (kcal/mol)
C-C	CC[CH]C(C)=O + [CH2]C#N	74.3
C-C	[CH2]C + CC(=O)[CH]CC#N	81.9
C-C	CC[CH]CC#N + C[C]=O	82.7
C-C	CCC([C]=O)CC#N + [CH3]	85.0
C-C	[CH3] + [CH2]C(CC#N)C(C)=O	89.7
C-H	CC[C](CC#N)C(C)=O + [H]	90.0
C-H	CCC([CH]C#N)C(C)=O + [H]	93.0
C-H	[CH2]C(=O)C(CC)CC#N + [H]	96.2
C-H	C[CH]C(CC#N)C(C)=O + [H]	98.1
C-H	[CH2]CC(CC#N)C(C)=O + [H]	100.8
C-C	[CH2]C(CC)C(C)=O + [C]#N	120.6

**C#CCOO**

bond	radicals formed	bond dissociation enthalpy (kcal/mol)
O-O	C#CC[O] + [OH]	45.4
C-O	C#C[CH2] + [O]O	56.5
O-H	C#CCO[O] + [H]	87.3
C-H	[C]#CCOO + [H]	133.5

**COC(=O)C(N)CO**

bond	radicals formed	bond dissociation enthalpy (kcal/mol)
C-C	COC(=O)[CH]N + [CH2]O	70.1
C-H	COC(=O)[C](N)CO + [H]	81.7
C-N	COC(=O)[CH]CO + [NH2]	82.6
C-C	CO[C]=O + N[CH]CO	87.9
C-H	COC(=O)C(N)[CH]O + [H]	94.1
C-O	[CH2]C(N)C(=O)OC + [OH]	97.1
C-H	[CH2]OC(=O)C(N)CO + [H]	99.7
C-O	C[O] + NC([C]=O)CO	100.6
N-H	COC(=O)C([NH])CO + [H]	101.9
O-H	COC(=O)C(N)C[O] + [H]	107.3

**CSCCCC(N)=O**

bond	radicals formed	bond dissociation enthalpy (kcal/mol)
C-S	[CH3] + NC(=O)CCC[S]	73.5
C-S	C[S] + [CH2]CCC(N)=O	74.3
C-C	[CH2]SC + [CH2]CC(N)=O	83.2
C-C	[CH2]CSC + [CH2]C(N)=O	86.7
C-C	[CH2]CCSC + N[C]=O	88.8
C-H	CS[CH]CCC(N)=O + [H]	93.1
C-H	[CH2]SCCCC(N)=O + [H]	93.5
C-H	CSCC[CH]C(N)=O + [H]	94.4
C-H	CSC[CH]CC(N)=O + [H]	98.5
C-N	CSCCC[C]=O + [NH2]	99.5
N-H	CSCCCC([NH])=O + [H]	111.4

**NC(=O)C1CCN1**

bond	radicals formed	bond dissociation enthalpy (kcal/mol)
C-C	N[C]=O + [CH]1CCN1	86.9
C-H	NC(=O)[C]1CCN1 + [H]	88.1
C-H	NC(=O)C1C[CH]N1 + [H]	95.2
N-H	NC(=O)C1CC[N]1 + [H]	95.3
C-N	[NH2] + O=[C]C1CCN1	100.9
C-H	NC(=O)C1[CH]CN1 + [H]	101.5
N-H	[NH]C(=O)C1CCN1 + [H]	114.7

**CC(=O)NC1CCOC1**

bond	radicals formed	bond dissociation enthalpy (kcal/mol)
C-C	[CH3] + O=[C]NC1CCOC1	88.4
C-H	CC(=O)NC1[CH]OCC1 + [H]	93.5
C-H	CC(=O)NC1C[CH]OC1 + [H]	93.9
C-H	CC(=O)N[C]1CCOC1 + [H]	94.2
C-N	CC([NH])=O + [CH]1CCOC1	94.8
C-N	C[C]=O + [NH]C1CCOC1	96.4
C-H	CC(=O)NC1[CH]COC1 + [H]	98.9
C-H	[CH2]C(=O)NC1CCOC1 + [H]	98.9
N-H	CC(=O)[N]C1CCOC1 + [H]	107.4